Calculated positions (pm), relaxed molecules. Atoms in the order of the SMILES, hydrogens last

NCN[C@@H](CN)C(=O)O

{"atoms": ["N", "C", "N", "C", "C", "N", "C", "O", "O", "H", "H", "H", "H", "H", "H", "H", "H", "H", "H", "H"],
 "positions": [[103.3, 114.7, -261.5], [98.7, 15.4, -157.6], [-3.4, 40.9, -54.9], [-8.8, -64.1, 46.0], [-58.5, -6.3, 178.3], [31.6, 100.0, 221.8], [-105.4, -174.1, 3.0], [-107.9, -282.8, 53.9], [-190.4, -136.2, -93.0], [130.8, 204.7, -224.8], [12.5, 125.6, -304.5], [76.3, -81.6, -202.4], [198.2, 8.4, -112.7], [18.8, 127.5, -6.7], [88.6, -111.6, 62.7], [-69.7, -88.3, 249.5], [-157.0, 37.7, 161.9], [116.6, 60.6, 260.1], [-10.8, 154.7, 295.4], [-163.2, -44.5, -114.4]]}

C/C(=C\c1ccc(N)cc1)CN

{"atoms": ["C", "C", "C", "C", "C", "C", "C", "N", "C", "C", "C", "N", "H", "H", "H", "H", "H", "H", "H", "H", "H", "H", "H", "H", "H", "H"],
 "positions": [[235.8, 29.0, 30.0], [137.3, 136.5, -5.6], [4.3, 120.2, -15.7], [-74.8, -0.9, 9.7], [-44.9, -93.1, 110.5], [-123.4, -205.6, 131.2], [-235.2, -230.1, 51.4], [-317.5, -340.4, 75.7], [-267.5, -137.7, -48.1], [-188.9, -25.2, -67.5], [197.0, 271.4, -35.2], [282.8, 264.2, -153.7], [327.3, 44.4, -27.0], [197.1, -70.3, 8.9], [261.6, 33.5, 136.1], [-53.3, 206.1, -48.9], [39.5, -75.6, 175.6], [-98.5, -274.8, 210.7], [-270.6, -417.5, 120.2], [-369.5, -371.4, -4.8], [-355.1, -153.9, -109.7], [-216.0, 45.4, -145.0], [116.5, 345.2, -43.5], [260.3, 301.7, 48.7], [226.1, 246.7, -235.5], [329.9, 352.4, -168.6]]}